Acidities of [N-]=[N+]=CC=CCS (computed, gas phase, 298.15 K, ±1.8 kJ/mol)

ion formed	atom	deprotonation enthalpy (kJ/mol)
[N-]=[N+]=CC=CC[S-]	S	1457.5